Conformers (computed, gas phase, atoms numbered as in the SMILES, hydrogens last, machine-learned potential, ±0.4 kJ/mol)

O[C@@H](c1cnc2nccnc2c1)[C@@H]1CCS[C@@H]2CCNC[C@H]12

conformer: shape | energy above the lowest (kJ/mol)
1: H23-O1-C2-C3 67°; O1-C2-C3-C4 28°; O1-C2-C13-C14 59°; C2 on C13 equatorial; C18 on C17 equatorial; C21 on C22 axial; S16 on C17 axial; C13 on C22 equatorial | 0.00
2: H23-O1-C2-C3 177°; O1-C2-C3-C4 53°; O1-C2-C13-C14 179°; C2 on C13 equatorial; C18 on C17 equatorial; C21 on C22 axial; S16 on C17 axial; C13 on C22 equatorial | 0.01
3: H23-O1-C2-C3 180°; O1-C2-C3-C4 21°; O1-C2-C13-C14 59°; C2 on C13 equatorial; C18 on C17 equatorial; C21 on C22 axial; S16 on C17 axial; C13 on C22 equatorial | 1.51
4: H23-O1-C2-C3 -45°; O1-C2-C3-C4 -98°; O1-C2-C13-C14 172°; C2 on C13 equatorial; C18 on C17 equatorial; C21 on C22 axial; S16 on C17 axial; C13 on C22 equatorial | 1.93
5: H23-O1-C2-C3 53°; O1-C2-C3-C4 50°; O1-C2-C13-C14 -64°; C2 on C13 equatorial; C18 on C17 equatorial; C21 on C22 axial; S16 on C17 axial; C13 on C22 equatorial | 6.41

O[C@@H](c1cnc2nccnc2c1)[C@@H]1CCS[C@H]2CCNC[C@H]12

1: H23-O1-C2-C3 55°; O1-C2-C3-C4 56°; O1-C2-C13-C14 -161°; C2 on C13 axial; C18 on C17 equatorial; C21 on C22 equatorial; S16 on C17 equatorial; C13 on C22 equatorial | 0.00
2: H23-O1-C2-C3 54°; O1-C2-C3-C4 -130°; O1-C2-C13-C14 -164°; C2 on C13 axial; C18 on C17 equatorial; C21 on C22 equatorial; S16 on C17 equatorial; C13 on C22 equatorial | 2.47
3: H23-O1-C2-C3 65°; O1-C2-C3-C4 -172°; O1-C2-C13-C14 81°; C2 on C13 axial; C18 on C17 equatorial; C21 on C22 equatorial; S16 on C17 equatorial; C13 on C22 equatorial | 6.28
4: H23-O1-C2-C3 55°; O1-C2-C3-C4 -147°; O1-C2-C13-C14 -64°; C2 on C13 axial; C18 on C17 equatorial; C21 on C22 equatorial; S16 on C17 equatorial; C13 on C22 equatorial | 11.24

CC#C/C(O)=C/C(=O)CC(C)(C)C

1: C3-C4-O5-H17 -180°; C4-C6-C7-O8 0°; C6-C7-C9-C10 -93°; C7-C9-C10-C11 -179°; hydrogen bond O5-H···O8 1.64 Å | 0.00
2: C3-C4-O5-H17 -180°; C4-C6-C7-O8 0°; C6-C7-C9-C10 93°; C7-C9-C10-C11 60°; hydrogen bond O5-H···O8 1.63 Å | 0.01
3: C3-C4-O5-H17 180°; C4-C6-C7-O8 0°; C6-C7-C9-C10 99°; C7-C9-C10-C11 -177°; hydrogen bond O5-H···O8 1.63 Å | 0.11
4: C3-C4-O5-H17 -180°; C4-C6-C7-O8 0°; C6-C7-C9-C10 -180°; C7-C9-C10-C11 -61°; hydrogen bond O5-H···O8 1.66 Å | 3.05

CP(C)[C@@H]1CC[C@@H]([Si@@](C)(CO)CNO)C1

1: C1-P2-C4-C5 -167°; C6-C7-Si8-C9 -179°; C7-Si8-C10-O11 164°; Si8-C10-O11-H33 -59°; C7-Si8-C12-N13 -155°; hydrogen bond O14-H···O11 2.15 Å | 0.00
2: C1-P2-C4-C5 -173°; C6-C7-Si8-C9 -176°; C7-Si8-C10-O11 63°; Si8-C10-O11-H33 -49°; C7-Si8-C12-N13 -78°; hydrogen bond O14-H···O11 1.89 Å | 1.78
3: C1-P2-C4-C5 -172°; C6-C7-Si8-C9 -67°; C7-Si8-C10-O11 53°; Si8-C10-O11-H33 177°; C7-Si8-C12-N13 61° | 7.64
4: C1-P2-C4-C5 -70°; C6-C7-Si8-C9 60°; C7-Si8-C10-O11 -64°; Si8-C10-O11-H33 -177°; C7-Si8-C12-N13 178° | 7.96
5: C1-P2-C4-C5 173°; C6-C7-Si8-C9 59°; C7-Si8-C10-O11 166°; Si8-C10-O11-H33 -65°; C7-Si8-C12-N13 -64°; hydrogen bond O11-H···O14 2.06 Å | 8.87

CP(C)[C@@H]1CC[C@@H]([Si@](C)(CO)CNO)C1

1: C1-P2-C4-C5 -45°; C6-C7-Si8-C9 50°; C7-Si8-C10-O11 -72°; Si8-C10-O11-H33 -59°; C7-Si8-C12-N13 80°; hydrogen bond O14-H···O11 2.24 Å | 0.00
2: C1-P2-C4-C5 76°; C6-C7-Si8-C9 62°; C7-Si8-C10-O11 -162°; Si8-C10-O11-H33 58°; C7-Si8-C12-N13 154°; hydrogen bond O14-H···O11 2.17 Å | 2.98
3: C1-P2-C4-C5 -75°; C6-C7-Si8-C9 -53°; C7-Si8-C10-O11 -166°; Si8-C10-O11-H33 65°; C7-Si8-C12-N13 65°; hydrogen bond O11-H···O14 2.05 Å | 3.00
4: C1-P2-C4-C5 -174°; C6-C7-Si8-C9 -63°; C7-Si8-C10-O11 -55°; Si8-C10-O11-H33 -45°; C7-Si8-C12-N13 49°; hydrogen bond O11-H···O14 1.94 Å | 4.38
5: C1-P2-C4-C5 -74°; C6-C7-Si8-C9 61°; C7-Si8-C10-O11 175°; Si8-C10-O11-H33 175°; C7-Si8-C12-N13 48° | 6.74

CP(C)[C@@H]1CC[C@H]([Si@@](C)(CO)CNO)C1

1: C1-P2-C4-C5 -177°; C6-C7-Si8-C9 49°; C7-Si8-C10-O11 163°; Si8-C10-O11-H33 -60°; C7-Si8-C12-N13 -96° | 0.00
2: C1-P2-C4-C5 -172°; C6-C7-Si8-C9 -173°; C7-Si8-C10-O11 83°; Si8-C10-O11-H33 52°; C7-Si8-C12-N13 -146° | 0.18
3: C1-P2-C4-C5 -169°; C6-C7-Si8-C9 176°; C7-Si8-C10-O11 148°; Si8-C10-O11-H33 -55°; C7-Si8-C12-N13 -80° | 0.33
4: C1-P2-C4-C5 -56°; C6-C7-Si8-C9 172°; C7-Si8-C10-O11 153°; Si8-C10-O11-H33 -58°; C7-Si8-C12-N13 -84° | 3.28
5: C1-P2-C4-C5 65°; C6-C7-Si8-C9 -161°; C7-Si8-C10-O11 -57°; Si8-C10-O11-H33 -178°; C7-Si8-C12-N13 -60° | 8.31